**Enthalpies of isomers of C5H7BO4 (computed, isolated molecules, 298.15 K, ±0.8 kJ/mol)**

isomer	relative enthalpy (kJ/mol)
C=C(/C=C/C(=O)O)B(O)O	0
C=C(/C=C\C(=O)O)B(O)O	5